Distorted molecules: calculated positions (Å), relaxed positions (Å), forces (eV/Å, ±0.009) and work on the way back, half of force times distance (eV); atoms in the order of the SMILES, hydrogens last

C#C[C@H](O)C[S@](C)=O:

16
positions, relaxed positions, forces, work
C -2.80 0.76 1.25 -2.76 0.80 1.26 -3.14 4.06 2.32 0.03
C -2.13 -0.08 0.83 -2.07 -0.02 0.72 4.14 -4.49 -3.99 0.21
C -1.27 -1.05 0.04 -1.20 -1.01 0.07 1.36 1.90 1.36 0.11
O -0.68 -1.93 0.93 -0.64 -1.93 0.97 2.39 0.16 2.28 0.09
C -0.04 -0.35 -0.79 -0.11 -0.32 -0.76 -3.08 0.23 -1.97 0.08
S 0.90 0.78 0.20 0.83 0.82 0.28 -6.77 2.35 1.92 0.36
C 2.18 0.94 -0.71 2.24 0.97 -0.81 6.26 2.59 -7.39 0.60
O 1.29 0.04 1.36 1.28 0.02 1.45 1.05 -1.99 2.95 0.15
H -3.35 1.53 1.70 -3.38 1.52 1.75 -0.31 0.24 0.19 0.01
H -1.90 -1.67 -0.56 -1.81 -1.60 -0.62 -0.25 0.08 -0.92 0.02
H 0.02 -1.41 1.48 0.04 -1.46 1.47 -1.83 -1.31 -1.52 0.02
H 0.64 -1.19 -1.09 0.57 -1.08 -1.15 -0.71 0.62 -0.21 0.07
H -0.58 0.29 -1.69 -0.54 0.26 -1.58 1.78 -1.67 1.86 0.16
H 3.01 1.66 -0.42 2.95 1.62 -0.32 -1.46 -0.96 0.52 0.09
H 2.65 -0.04 -0.85 2.67 -0.02 -0.97 0.23 -0.07 -0.32 0.02
H 1.91 1.46 -1.83 1.92 1.41 -1.76 0.33 -1.74 2.93 0.15

Sum of the work: 2.16 eV. Energy above the relaxed shape: 2.18 eV

CC(=O)N/C=C/C(=O)CS:

19
positions, relaxed positions, forces, work
C -2.17 -1.69 -1.85 -2.25 -1.57 -1.83 -0.82 4.73 2.68 0.34
C -2.60 -0.03 -1.36 -2.56 -0.15 -1.43 0.33 -5.50 -2.21 0.41
O -3.63 0.45 -1.74 -3.55 0.44 -1.78 0.46 0.82 0.59 0.00
N -1.68 0.38 -0.49 -1.64 0.49 -0.60 -5.49 7.80 0.38 0.30
C -0.49 0.00 -0.21 -0.48 -0.03 -0.11 -1.01 -7.71 -3.84 -0.08
C 0.30 0.55 0.52 0.39 0.62 0.68 9.86 7.44 7.21 1.28
C 1.74 -0.13 1.07 1.60 -0.07 1.14 -8.00 4.02 0.83 0.71
O 1.71 -1.30 0.97 1.87 -1.22 0.81 2.44 -3.41 -0.27 0.08
C 2.40 0.72 2.11 2.53 0.70 2.04 3.74 -5.25 -10.01 0.65
S 3.26 2.04 1.15 3.35 2.03 1.11 0.54 -0.04 -1.18 0.05
H -2.95 -1.89 -2.46 -3.04 -1.90 -2.48 -2.58 -1.16 -1.63 0.14
H -2.10 -2.21 -0.94 -2.20 -2.21 -0.95 0.06 -0.95 0.58 -0.01
H -1.31 -1.62 -2.40 -1.29 -1.63 -2.34 2.37 -0.08 -1.10 -0.01
H -1.83 1.44 -0.19 -1.89 1.44 -0.37 -0.04 -2.86 -0.75 0.07
H -0.25 -1.02 -0.48 -0.25 -1.05 -0.38 0.10 -0.04 -0.36 -0.02
H 0.26 1.65 0.97 0.23 1.65 0.98 -0.44 -2.19 -1.09 0.00
H 3.19 0.12 2.33 3.27 0.03 2.47 2.39 -1.82 1.43 0.28
H 2.31 1.30 2.79 1.98 1.21 2.83 -3.90 5.76 8.56 0.56
H 3.79 1.21 0.22 3.93 1.23 0.21 -0.02 0.45 0.19 0.00

Sum of the work: 4.75 eV. Energy above the relaxed shape: 5.50 eV